Conformers, calculated (gas phase, atoms numbered as in the SMILES, hydrogens last, ±0.004 eV)

C=C[C@@H](N/C=C/CC(C)=O)SC

conformer  shape                                                                                      energy above the lowest (eV)
1          C1-C2-C3-N4 3°; C2-C3-N4-C5 -174°; C3-N4-C5-C6 13°; C5-C6-C7-C8 104°; C6-C7-C8-C9 51°      0.000
2          C1-C2-C3-N4 -18°; C2-C3-N4-C5 -173°; C3-N4-C5-C6 146°; C5-C6-C7-C8 -110°; C6-C7-C8-C9 82°  0.019
3          C1-C2-C3-N4 4°; C2-C3-N4-C5 -145°; C3-N4-C5-C6 20°; C5-C6-C7-C8 117°; C6-C7-C8-C9 -176°    0.040
4          C1-C2-C3-N4 2°; C2-C3-N4-C5 63°; C3-N4-C5-C6 -157°; C5-C6-C7-C8 123°; C6-C7-C8-C9 -167°    0.087
5          C1-C2-C3-N4 124°; C2-C3-N4-C5 59°; C3-N4-C5-C6 -148°; C5-C6-C7-C8 -117°; C6-C7-C8-C9 81°   0.088

C=C[C@@H](N/C=C\CC(C)=O)SC

conformer  shape                                                                                                                       energy above the lowest (eV)
1          C1-C2-C3-N4 125°; C2-C3-N4-C5 -175°; C3-N4-C5-C6 -170°; C5-C6-C7-C8 72°; C6-C7-C8-C9 87°; hydrogen bond N4-H···O10 2.07 Å   0.000
2          C1-C2-C3-N4 6°; C2-C3-N4-C5 65°; C3-N4-C5-C6 -170°; C5-C6-C7-C8 71°; C6-C7-C8-C9 86°; hydrogen bond N4-H···O10 2.08 Å       0.000
3          C1-C2-C3-N4 -2°; C2-C3-N4-C5 -99°; C3-N4-C5-C6 -177°; C5-C6-C7-C8 71°; C6-C7-C8-C9 86°; hydrogen bond N4-H···O10 2.12 Å     0.016
4          C1-C2-C3-N4 123°; C2-C3-N4-C5 -173°; C3-N4-C5-C6 168°; C5-C6-C7-C8 -71°; C6-C7-C8-C9 -87°; hydrogen bond N4-H···O10 2.06 Å  0.040
5          C1-C2-C3-N4 131°; C2-C3-N4-C5 64°; C3-N4-C5-C6 167°; C5-C6-C7-C8 -70°; C6-C7-C8-C9 -85°; hydrogen bond N4-H···O10 2.05 Å    0.065

C=C[C@@H](N/C=C/CC(C)=O)[N+](=O)[O-]

conformer  shape                                                                                         energy above the lowest (eV)
1          C1-C2-C3-N4 133°; C2-C3-N4-C5 179°; C3-N4-C5-C6 10°; C5-C6-C7-C8 108°; C6-C7-C8-C9 45°        0.000
2          C1-C2-C3-N4 135°; C2-C3-N4-C5 -178°; C3-N4-C5-C6 9°; C5-C6-C7-C8 -111°; C6-C7-C8-C9 83°       0.020
3          C1-C2-C3-N4 133°; C2-C3-N4-C5 179°; C3-N4-C5-C6 10°; C5-C6-C7-C8 40°; C6-C7-C8-C9 81°         0.032
4          C1-C2-C3-N4 -119°; C2-C3-N4-C5 -171°; C3-N4-C5-C6 -144°; C5-C6-C7-C8 -134°; C6-C7-C8-C9 162°  0.062

C=C[C@@H](N/C=C/CC(C)=O)c1ccncc1

conformer  shape                                                                                       energy above the lowest (eV)
1          C1-C2-C3-N4 118°; C2-C3-N4-C5 -166°; C3-N4-C5-C6 -11°; C5-C6-C7-C8 118°; C6-C7-C8-C9 -47°   0.000
2          C1-C2-C3-N4 -7°; C2-C3-N4-C5 -83°; C3-N4-C5-C6 16°; C5-C6-C7-C8 -114°; C6-C7-C8-C9 78°      0.049
3          C1-C2-C3-N4 121°; C2-C3-N4-C5 -173°; C3-N4-C5-C6 142°; C5-C6-C7-C8 132°; C6-C7-C8-C9 -168°  0.076
4          C1-C2-C3-N4 120°; C2-C3-N4-C5 -175°; C3-N4-C5-C6 144°; C5-C6-C7-C8 -110°; C6-C7-C8-C9 66°   0.076
5          C1-C2-C3-N4 123°; C2-C3-N4-C5 -64°; C3-N4-C5-C6 -143°; C5-C6-C7-C8 113°; C6-C7-C8-C9 -65°   0.092

C=C[C@@H](N/C=C\CC(C)=O)c1ccncc1

conformer  shape                                                                                                                       energy above the lowest (eV)
1          C1-C2-C3-N4 6°; C2-C3-N4-C5 -171°; C3-N4-C5-C6 -158°; C5-C6-C7-C8 69°; C6-C7-C8-C9 84°; hydrogen bond N4-H···O10 2.09 Å     0.000
2          C1-C2-C3-N4 122°; C2-C3-N4-C5 -179°; C3-N4-C5-C6 -162°; C5-C6-C7-C8 70°; C6-C7-C8-C9 85°; hydrogen bond N4-H···O10 2.09 Å   0.020
3          C1-C2-C3-N4 121°; C2-C3-N4-C5 -176°; C3-N4-C5-C6 165°; C5-C6-C7-C8 -72°; C6-C7-C8-C9 -88°; hydrogen bond N4-H···O10 2.07 Å  0.024
4          C1-C2-C3-N4 -8°; C2-C3-N4-C5 177°; C3-N4-C5-C6 152°; C5-C6-C7-C8 67°; C6-C7-C8-C9 82°; hydrogen bond N4-H···O10 2.18 Å      0.052
5          C1-C2-C3-N4 117°; C2-C3-N4-C5 66°; C3-N4-C5-C6 -161°; C5-C6-C7-C8 70°; C6-C7-C8-C9 85°; hydrogen bond N4-H···O10 2.08 Å     0.060

C=C[C@@H](N/C=C\CC)B(O)O

conformer  shape                                                                                        energy above the lowest (eV)
1          C1-C2-C3-N4 137°; C2-C3-N4-C5 -73°; C3-N4-C5-C6 -149°; C5-C6-C7-C8 142°; C2-C3-B9-O10 -148°  0.000
2          C1-C2-C3-N4 137°; C2-C3-N4-C5 -67°; C3-N4-C5-C6 153°; C5-C6-C7-C8 172°; C2-C3-B9-O10 30°     0.057
3          C1-C2-C3-N4 134°; C2-C3-N4-C5 -48°; C3-N4-C5-C6 160°; C5-C6-C7-C8 86°; C2-C3-B9-O10 46°      0.060